# Reaction enthalpies from bond strengths, computed (isolated molecules, 298.15 K, bond dissociation enthalpies in kJ/mol, ±2 kJ/mol)

CCc1cc2c(s1)CC2 + chlorine (ClCl) -> hydrogen chloride (Cl) + CCc1sc2c(c1Cl)CC2
Broken: H-C in CCc1cc2c(s1)CC2 482, Cl-Cl in chlorine (ClCl) 242
Formed: H-Cl in hydrogen chloride (Cl) 431, C-Cl in CCc1sc2c(c1Cl)CC2 414
ΔH = 724 - 845 = -121 kJ/mol